Electron affinities of radicals, calculated (gas phase, 298.15 K, machine-learned potential, ±0.02 eV):

| radical | anion | electron affinity (eV) |
| --- | --- | --- |
| CC(C)c1ccc([NH])s1 | CC(C)c1ccc([NH-])s1 | 1.393 |
| CC(C)c1ccc([O])s1 | CC(C)c1ccc([O-])s1 | 1.942 |